## Calculated bond lengths and angles (gas phase, atoms numbered as in the SMILES, hydrogens last)

### CCOCC(=O)[C@H]1CC[C@H](C(F)(F)F)[C@H](Cl)CC[C@H]1Br

bond: length (Å)
C1-C2: 1.508
C2-O3: 1.419
O3-C4: 1.408
C4-C5: 1.519
C5=O6: 1.207
C5-C7: 1.526
C7-C8: 1.527
C8-C9: 1.537
C9-C10: 1.534
C10-C11: 1.521
C11-F12: 1.343
C11-F13: 1.339
C11-F14: 1.332
C10-C15: 1.530
C15-Cl16: 1.797
C15-C17: 1.526
C17-C18: 1.537
C18-C19: 1.522
C19-Br20: 1.967
C19-C7: 1.532
C1-H21: 1.089
C1-H22: 1.088
C1-H23: 1.089
C2-H24: 1.095
C2-H25: 1.096
C4-H26: 1.093
C4-H27: 1.099
C7-H28: 1.095
C8-H29: 1.089
C8-H30: 1.093
C9-H31: 1.089
C9-H32: 1.092
C10-H33: 1.092
C15-H34: 1.087
C17-H35: 1.089
C17-H36: 1.089
C18-H37: 1.088
C18-H38: 1.089
C19-H39: 1.086

angle: value (degrees)
C1-C2-O3: 108.3
C2-O3-C4: 111.7
O3-C4-C5: 110.5
C4-C5-O6: 119.4
C4-C5-C7: 117.4
O6-C5-C7: 123.2
C5-C7-C8: 111.9
C5-C7-C19: 109.4
C8-C7-C19: 116.1
C7-C8-C9: 116.1
C8-C9-C10: 116.0
C9-C10-C11: 110.3
C9-C10-C15: 116.7
C11-C10-C15: 112.1

### CCOCC(=O)[C@H]1CC[C@H](C(F)(F)F)[C@@H](Cl)CC[C@H]1Br

bond: length (Å)
C1-C2: 1.508
C2-O3: 1.420
O3-C4: 1.405
C4-C5: 1.525
C5=O6: 1.210
C5-C7: 1.530
C7-C8: 1.538
C8-C9: 1.526
C9-C10: 1.535
C10-C11: 1.523
C11-F12: 1.340
C11-F13: 1.332
C11-F14: 1.344
C10-C15: 1.537
C15-Cl16: 1.805
C15-C17: 1.534
C17-C18: 1.527
C18-C19: 1.521
C19-Br20: 1.965
C19-C7: 1.529
C1-H21: 1.088
C1-H22: 1.089
C1-H23: 1.088
C2-H24: 1.098
C2-H25: 1.095
C4-H26: 1.093
C4-H27: 1.091
C7-H28: 1.096
C8-H29: 1.089
C8-H30: 1.092
C9-H31: 1.090
C9-H32: 1.086
C10-H33: 1.092
C15-H34: 1.088
C17-H35: 1.088
C17-H36: 1.090
C18-H37: 1.096
C18-H38: 1.090
C19-H39: 1.086

angle: value (degrees)
C1-C2-O3: 108.5
C2-O3-C4: 111.8
O3-C4-C5: 113.4
C4-C5-O6: 119.9
C4-C5-C7: 117.4
O6-C5-C7: 122.7
C5-C7-C8: 107.7
C5-C7-C19: 109.5
C8-C7-C19: 118.3
C7-C8-C9: 117.7
C8-C9-C10: 119.2
C9-C10-C11: 110.7
C9-C10-C15: 115.1
C11-C10-C15: 111.5

### CCOCC(=O)[C@H]1CC[C@H](C(F)(F)F)[C@@H](Cl)CC[C@@H]1Br

bond: length (Å)
C1-C2: 1.514
C2-O3: 1.427
O3-C4: 1.403
C4-C5: 1.527
C5=O6: 1.210
C5-C7: 1.523
C7-C8: 1.547
C8-C9: 1.539
C9-C10: 1.543
C10-C11: 1.521
C11-F12: 1.344
C11-F13: 1.330
C11-F14: 1.341
C10-C15: 1.539
C15-Cl16: 1.801
C15-C17: 1.517
C17-C18: 1.532
C18-C19: 1.512
C19-Br20: 1.969
C19-C7: 1.521
C1-H21: 1.089
C1-H22: 1.088
C1-H23: 1.090
C2-H24: 1.089
C2-H25: 1.095
C4-H26: 1.092
C4-H27: 1.091
C7-H28: 1.089
C8-H29: 1.093
C8-H30: 1.091
C9-H31: 1.088
C9-H32: 1.091
C10-H33: 1.091
C15-H34: 1.089
C17-H35: 1.088
C17-H36: 1.091
C18-H37: 1.087
C18-H38: 1.093
C19-H39: 1.087

angle: value (degrees)
C1-C2-O3: 112.2
C2-O3-C4: 112.8
O3-C4-C5: 114.5
C4-C5-O6: 119.3
C4-C5-C7: 118.0
O6-C5-C7: 122.5
C5-C7-C8: 106.5
C5-C7-C19: 109.7
C8-C7-C19: 114.6
C7-C8-C9: 117.0
C8-C9-C10: 117.6
C9-C10-C11: 107.4
C9-C10-C15: 114.8
C11-C10-C15: 110.0

### CSC[C@H](C)OC(=O)C[C@@H]1CO1

bond: length (Å)
C1-S2: 1.803
S2-C3: 1.803
C3-C4: 1.522
C4-C5: 1.509
C4-O6: 1.450
O6-C7: 1.341
C7=O8: 1.205
C7-C9: 1.509
C9-C10: 1.498
C10-C11: 1.460
C11-O12: 1.431
O12-C10: 1.428
C1-H13: 1.087
C1-H14: 1.088
C1-H15: 1.087
C3-H16: 1.089
C3-H17: 1.090
C4-H18: 1.089
C5-H19: 1.088
C5-H20: 1.088
C5-H21: 1.090
C9-H22: 1.088
C9-H23: 1.093
C10-H24: 1.082
C11-H25: 1.082
C11-H26: 1.083

angle: value (degrees)
C1-S2-C3: 98.9
S2-C3-C4: 112.7
C3-C4-C5: 113.1
C3-C4-O6: 108.5
C5-C4-O6: 106.4
C4-O6-C7: 115.7
O6-C7-O8: 124.3
O6-C7-C9: 111.1
O8-C7-C9: 124.5
C7-C9-C10: 111.4
C9-C10-C11: 120.7
C9-C10-O12: 115.2
C11-C10-O12: 59.4
C10-C11-O12: 59.2

### C/C(=C\N(C)C)[C@H]1CO1

bond: length (Å)
C1-C2: 1.498
C2=C3: 1.339
C3-N4: 1.411
N4-C5: 1.452
N4-C6: 1.456
C2-C7: 1.483
C7-C8: 1.469
C8-O9: 1.429
O9-C7: 1.425
C1-H10: 1.093
C1-H11: 1.091
C1-H12: 1.088
C3-H13: 1.086
C5-H14: 1.089
C5-H15: 1.099
C5-H16: 1.087
C6-H17: 1.089
C6-H18: 1.099
C6-H19: 1.086
C7-H20: 1.087
C8-H21: 1.083
C8-H22: 1.083

angle: value (degrees)
C1-C2-C3: 123.8
C1-C2-C7: 116.1
C3-C2-C7: 120.0
C2-C3-N4: 124.4
C3-N4-C5: 112.1
C3-N4-C6: 114.1
C5-N4-C6: 110.8
C2-C7-C8: 122.4
C2-C7-O9: 118.1
C8-C7-O9: 59.2
C7-C8-O9: 58.9
C8-O9-C7: 61.9

### C[Si](C)(C)CC(=O)SCCC#N

bond: length (Å)
C1-Si2: 1.865
Si2-C3: 1.862
Si2-C4: 1.862
Si2-C5: 1.906
C5-C6: 1.488
C6=O7: 1.211
C6-S8: 1.784
S8-C9: 1.801
C9-C10: 1.528
C10-C11: 1.462
C11#N12: 1.156
C1-H13: 1.091
C1-H14: 1.091
C1-H15: 1.091
C3-H16: 1.091
C3-H17: 1.090
C3-H18: 1.091
C4-H19: 1.091
C4-H20: 1.091
C4-H21: 1.090
C5-H22: 1.091
C5-H23: 1.091
C9-H24: 1.088
C9-H25: 1.087
C10-H26: 1.091
C10-H27: 1.089

angle: value (degrees)
C1-Si2-C3: 110.9
C1-Si2-C4: 110.5
C1-Si2-C5: 106.3
C3-Si2-C4: 111.1
C3-Si2-C5: 108.2
C4-Si2-C5: 109.7
Si2-C5-C6: 111.8
C5-C6-O7: 124.6
C5-C6-S8: 113.4
O7-C6-S8: 121.9
C6-S8-C9: 98.7
S8-C9-C10: 113.4
C9-C10-C11: 112.4
C10-C11-N12: 179.3